**Bonds broken and formed, calculated (isolated molecules, 298.15 K, bond dissociation enthalpies in kcal/mol, ±0.5 kcal/mol)**

Cc1nn[nH]c1CN + hydrogen, [H][H] → Cc1c[nH]nn1 + methylamine, CN
Broken: C-C in Cc1nn[nH]c1CN 105.9, H-H in hydrogen, [H][H] 104.1
Formed: C-H in Cc1c[nH]nn1 121.1, C-H in methylamine, CN 92.7
ΔH = 210.0 - 213.8 = -3.8 kcal/mol

O=C(CCCO)CC1CCC1 + hydrogen bromide, Br → O=C(CC(Br)CO)CC1CCC1 + hydrogen, [H][H]
Broken: C-H in O=C(CCCO)CC1CCC1 98.7, Br-H in hydrogen bromide, Br 87.2
Formed: C-Br in O=C(CC(Br)CO)CC1CCC1 71.0, H-H in hydrogen, [H][H] 104.1
ΔH = 185.9 - 175.1 = 10.8 kcal/mol